## Computed conformers of NC(=O)c1cc2ccccc2o1 (isolated molecules, atoms numbered as in the SMILES, hydrogens last, machine-learned potential, ±0.4 kJ/mol)

conformer	shape	energy above the lowest (kJ/mol)
1	H13-N1-C2-O3 -180°; N1-C2-C4-C5 180°	0.0
2	H13-N1-C2-O3 10°; N1-C2-C4-C5 -14°	15.8